Electron affinities of radicals, calculated (isolated molecules, 298.15 K, from a machine-learned potential, ±0.03 eV)

radical: anion, electron affinity (eV)
C=Cc1ccc2nc(C([NH])=O)[nH]c2c1: C=Cc1ccc2nc(C([NH-])=O)[nH]c2c1, 3.433
C=Cc1ccc2c(c1)[N]C(C(N)=O)=N2: C=Cc1ccc2nc(C(N)=O)[n-]c2c1, 3.546
C=Cc1ccc2c(c1)[N]C(C(F)(F)F)=N2: C=Cc1ccc2nc(C(F)(F)F)[n-]c2c1, 3.652